Calculated reaction energies (gas phase, 298.15 K, ±2 to 4 kJ/mol)

| reaction | reaction enthalpy (kJ/mol) |
| --- | --- |
| CC(C)(C)c1ccncc1C(C)(C)C + C = CC + CC(C)c1cnccc1C(C)(C)C | -47 |
| CC(C)(C)c1ccncc1C(C)(C)C + ClCl = CC(C)(C)c1ccncc1C(C)(C)CCl + Cl | -121 |
| CC(C)(C)c1ccncc1C(C)(C)C + ClCl = CC(C)(C)c1cnccc1C(C)(C)CCl + Cl | -118 |
| CC(C)(C)c1ccncc1C(C)(C)C + ClCl = CC(C)(C)c1cncc(Cl)c1C(C)(C)C + Cl | -86 |
| c1cnncn1 + ClCl = Clc1nccnn1 + Cl | -118 |
| c1cnncn1 + ClCl = Clc1cnncn1 + Cl | -126 |
| c1cnncn1 + O[N+](=O)[O-] = O=[N+]([O-])c1cncnn1 + O | -96 |
| c1cnncn1 + O[N+](=O)[O-] = O=[N+]([O-])c1cnncn1 + O | -100 |
| CSC(=O)CC(F)(F)F + C = CCC(F)(F)F + CSC=O | 16 |
| CSC(=O)CC(F)(F)F + OO = CS(=O)C(=O)CC(F)(F)F + O | -170 |
| CSC(=O)CC(F)(F)F + ClCl = O=C(CC(F)(F)F)SCCl + Cl | -102 |
| CSC(=O)CC(F)(F)F + C = CCC(=O)SC + FC(F)F | 20 |
| FC(Cc1ccco1)c1ccccc1 + C = CCc1ccco1 + FCc1ccccc1 | 34 |
| FC(Cc1ccco1)c1ccccc1 + O[N+](=O)[O-] = O=[N+]([O-])c1coc(CC(F)c2ccccc2)c1 + O | -114 |
| FC(Cc1ccco1)c1ccccc1 + ClCl = FC(c1ccccc1)C(Cl)c1ccco1 + Cl | -112 |
| FC(Cc1ccco1)c1ccccc1 + C = CC(F)c1ccccc1 + Cc1ccco1 | 11 |
| CP(C)C1CCCSNC1 + ClCl = CP(C)C1CCC(Cl)SNC1 + Cl | -127 |
| CP(C)C1CCCSNC1 + ClCl = CP(CCl)C1CCCSNC1 + Cl | -114 |
| O=C(O)CC(=O)NCS + C = CC(=O)NCS + CC(=O)O | 8 |
| O=C(O)CC(=O)NCS = CC(=O)NCS + O=C=O | -30 |
| O=C(O)CC(=O)NCS + C = CCC(=O)O + O=CNCS | 35 |
| O=C(O)CC(=O)NCS + ClCl = O=C(O)CC(=O)NC(S)Cl + Cl | -109 |
| CC(C)CC(=O)c1cccc(C(N)=O)c1 + NO = CC(C)CC(=NO)c1cccc(C(N)=O)c1 + O | -42 |
| CC(C)CC(=O)c1cccc(C(N)=O)c1 + O[N+](=O)[O-] = CC(C)CC(=O)c1cccc(C(N)=O)c1[N+](=O)[O-] + O | -85 |
| CC(C)CC(=O)c1cccc(C(N)=O)c1 + ClCl = CC(C)(Cl)CC(=O)c1cccc(C(N)=O)c1 + Cl | -135 |
| CC(C)CC(=O)c1cccc(C(N)=O)c1 + CO = COC(O)(CC(C)C)c1cccc(C(N)=O)c1 | -23 |
| COc1ccc(C=CBr)cc1 + ClCl = COc1ccc(C=CBr)cc1Cl + Cl | -115 |
| COc1ccc(C=CBr)cc1 + O[N+](=O)[O-] = COc1ccc(C=CBr)cc1[N+](=O)[O-] + O | -101 |
| COc1ccc(C=CBr)cc1 + Cl = COc1ccc(C(Cl)CBr)cc1 | -58 |
| COc1ccc(C=CBr)cc1 + C = C=CBr + COc1ccc(C)cc1 | 30 |
| O=C(O)C(CC(F)F)c1ccc([N+](=O)[O-])cc1 + CN = CNC(=O)C(CC(F)F)c1ccc([N+](=O)[O-])cc1 + O | -35 |
| O=C(O)C(CC(F)F)c1ccc([N+](=O)[O-])cc1 + ClCl = O=C(O)C(Cl)(CC(F)F)c1ccc([N+](=O)[O-])cc1 + Cl | -94 |
| O=C(O)C(CC(F)F)c1ccc([N+](=O)[O-])cc1 + ClCl = O=C(O)C(c1ccc([N+](=O)[O-])cc1)C(Cl)C(F)F + Cl | -104 |
| O=C(O)C(CC(F)F)c1ccc([N+](=O)[O-])cc1 + O[N+](=O)[O-] = O=C(O)C(CC(F)F)c1ccc([N+](=O)[O-])c([N+](=O)[O-])c1 + O | -76 |
| O=C(CC1CC1)NCOc1ccccc1 + ClCl = O=C(CC1CC1)NCOc1cccc(Cl)c1 + Cl | -119 |
| O=C(CC1CC1)NCOc1ccccc1 + O[N+](=O)[O-] = O=C(CC1CC1)NCOc1cccc([N+](=O)[O-])c1 + O | -129 |
| O=C(CC1CC1)NCOc1ccccc1 + C = CCC1CC1 + O=CNCOc1ccccc1 | 49 |
| O=C(CC1CC1)NCOc1ccccc1 + [H][H] = CCCCC(=O)NCOc1ccccc1 | -151 |
| C#CCOC(=O)C(N)CC + ClCl = C#CCOC(=O)C(N)C(C)Cl + Cl | -132 |
| C#CCOC(=O)C(N)CC + ClCl = C#CCOC(=O)C(N)CCCl + Cl | -119 |
| C#CCOC(=O)C(N)CC + C = C#CC + CCC(N)C(=O)OC | 0 |
| C#CCOC(=O)C(N)CC + O = C#CCO + CCC(N)C(=O)O | 13 |
| COc1ccc(C=CCO)cc1 + O[N+](=O)[O-] = COc1ccc(C=CCO)c([N+](=O)[O-])c1 + O | -114 |
| COc1ccc(C=CCO)cc1 + Cl = COc1ccc(C(Cl)CCO)cc1 | -54 |
| COc1ccc(C=CCO)cc1 + O[N+](=O)[O-] = COc1ccc(C=CCO)cc1[N+](=O)[O-] + O | -103 |
| COc1ccc(C=CCO)cc1 + ClCl = COc1ccc(C=CC(O)Cl)cc1 + Cl | -139 |